**Heats of reaction, computed (isolated molecules, 298.15 K, ±2 to 5 kJ/mol)**

reaction: type, reaction enthalpy (kJ/mol), Gibbs energy of reaction (kJ/mol)
Fc1ccc(Cl)o1 + chlorine (ClCl) = Fc1oc(Cl)cc1Cl + hydrogen chloride (Cl): chlorination of the aromatic ring, -99, -97
Fc1ccc(Cl)o1 + chlorine (ClCl) = Fc1cc(Cl)c(Cl)o1 + hydrogen chloride (Cl): chlorination of the aromatic ring, -105, -103
Fc1ccc(Cl)o1 + nitric acid (O[N+](=O)[O-]) = O=[N+]([O-])c1cc(F)oc1Cl + water (O): nitration of the aromatic ring with nitric acid, -98, -93
Fc1ccc(Cl)o1 + nitric acid (O[N+](=O)[O-]) = O=[N+]([O-])c1cc(Cl)oc1F + water (O): nitration of the aromatic ring with nitric acid, -96, -91
O=[N+]([O-])c1cc(C#Cc2ccccc2OC(F)(F)F)cnn1 + nitric acid (O[N+](=O)[O-]) = O=[N+]([O-])c1ccc(C#Cc2cnnc([N+](=O)[O-])c2)c(OC(F)(F)F)c1 + water (O): nitration of the aromatic ring with nitric acid, -113, -105
O=[N+]([O-])c1cc(C#Cc2ccccc2OC(F)(F)F)cnn1 + hydrogen ([H][H]) = O=[N+]([O-])c1cc(C=Cc2ccccc2OC(F)(F)F)cnn1: hydrogenation of the C#C bond to C=C, -176, -138
O=[N+]([O-])c1cc(C#Cc2ccccc2OC(F)(F)F)cnn1 + 3 hydrogen ([H][H]) = Nc1cc(C#Cc2ccccc2OC(F)(F)F)cnn1 + 2 water (O): reduction of the nitro group with hydrogen, -505, -491
O=[N+]([O-])c1cc(C#Cc2ccccc2OC(F)(F)F)cnn1 + methane (C) = C#Cc1ccccc1OC(F)(F)F + Cc1cnnc([N+](=O)[O-])c1: exchange of groups with methane, 26, 11
CC#CCN=C(CCF)OC + hydrogen ([H][H]) = CC=CCN=C(CCF)OC: hydrogenation of the C#C bond to C=C, -166, -126
CC#CCN=C(CCF)OC + methane (C) = C#CCN=C(CCF)OC + ethane (CC): exchange of groups with methane, 29, 29
CC#CCN=C(CCF)OC + methane (C) = propyne (C#CC) + CCN=C(CCF)OC: exchange of groups with methane, 18, 16
CC#CCN=C(CCF)OC + hydrogen ([H][H]) = CC#CCNC(CCF)OC: hydrogenation of the C=N bond, -58, -23
COP(=O)(OC)Oc1ccc(OC(C)=O)o1 + water (O) = methanol (CO) + COP(=O)(O)Oc1ccc(OC(C)=O)o1: hydrolysis of the phosphate, 12, 8
COP(=O)(OC)Oc1ccc(OC(C)=O)o1 + nitric acid (O[N+](=O)[O-]) = COP(=O)(OC)Oc1cc([N+](=O)[O-])c(OC(C)=O)o1 + water (O): nitration of the aromatic ring with nitric acid, -113, -105
COP(=O)(OC)Oc1ccc(OC(C)=O)o1 + chlorine (ClCl) = COP(=O)(OC)Oc1ccc(OC(=O)CCl)o1 + hydrogen chloride (Cl): chlorination of a saturated carbon, -95, -90
COP(=O)(OC)Oc1ccc(OC(C)=O)o1 + nitric acid (O[N+](=O)[O-]) = COP(=O)(OC)Oc1oc(OC(C)=O)cc1[N+](=O)[O-] + water (O): nitration of the aromatic ring with nitric acid, -111, -102
CC(=O)NCOC(=O)CN + methane (C) = ethane (CC) + NCC(=O)OCNC=O: exchange of groups with methane, 34, 33
CC(=O)NCOC(=O)CN + water (O) = acetic acid (CC(=O)O) + NCOC(=O)CN: hydrolysis of the C(=O)-N bond, 13, 5
CC(=O)NCOC(=O)CN + chlorine (ClCl) = CC(=O)NCOC(=O)C(N)Cl + hydrogen chloride (Cl): chlorination of a saturated carbon, -135, -130
CC(=O)NCOC(=O)CN + chlorine (ClCl) = NCC(=O)OCNC(=O)CCl + hydrogen chloride (Cl): chlorination of a saturated carbon, -114, -109